## Reaction energies (computed, gas phase, 298.15 K, ±0.02 eV)

reaction                                                            heat of reaction (eV)  ΔG (eV)
C=CCOCF + BrBr -> FCOCC(Br)CBr                                      -1.279                 -0.786
C=CCOCF + C -> C=C + CCOCF                                          0.144                  0.098
C=CCOCF + [H][H] -> CCCOCF                                          -1.374                 -1.002
C=CCOCF + O -> CC(O)COCF                                            -0.648                 -0.163
C=CCOCF + Cl -> CC(Cl)COCF                                          -0.793                 -0.326
C=CCOCF + Cl -> FCOCCCCl                                            -0.731                 -0.272
C=CCOCF + C=CC=C -> FCOCC1CC=CCC1                                   -1.779                 -1.142
C=CCOCF + ClCl -> C=CCOC(F)Cl + Cl                                  -1.377                 -1.356
C=CCOCN + Cl -> NCOCCCCl                                            -0.708                 -0.237
C=CCOCN + O -> NCOCCCO                                              -0.445                 0.057
C=CCOCN + ClCl -> C=CC(Cl)OCN + Cl                                  -1.462                 -1.444
C=CCOCN + C -> C=CC + COCN                                          0.176                  0.094
C=CCOCN + BrBr -> NCOCC(Br)CBr                                      -1.310                 -0.817
C=CCOCN + O -> CC(O)COCN                                            -0.636                 -0.139
C=CCOCN + Cl -> CC(Cl)COCN                                          -0.791                 -0.322
C=CCOCN + [H][H] -> CCCOCN                                          -1.359                 -0.990
C=CCOCS + O -> OCCCOCS                                              -0.438                 0.033
C=CCOCS + C -> C=C + CCOCS                                          0.153                  0.103
C=CCOCS + Br -> CC(Br)COCS                                          -0.877                 -0.415
C=CCOCS + Br -> SCOCCCBr                                            -0.800                 -0.329
C=CCOCS + Cl -> SCOCCCCl                                            -0.714                 -0.247
C=CCOCS + ClCl -> C=CC(Cl)OCS + Cl                                  -1.453                 -1.428
C=CCOCS + O -> CC(O)COCS                                            -0.635                 -0.150
C=CCOCS + BrBr -> SCOCC(Br)CBr                                      -1.265                 -0.759
C=CCOC[N+](=O)[O-] + Cl -> CC(Cl)COC[N+](=O)[O-]                    -0.759                 -0.293
C=CCOC[N+](=O)[O-] + C=CC=C -> O=[N+]([O-])COCC1CC=CCC1             -1.772                 -1.123
C=CCOC[N+](=O)[O-] + C -> C=C + CCOC[N+](=O)[O-]                    0.162                  0.114
C=CCOC[N+](=O)[O-] + O -> CC(O)COC[N+](=O)[O-]                      -0.616                 -0.119
C=CCOC[N+](=O)[O-] + BrBr -> O=[N+]([O-])COCC(Br)CBr                -1.247                 -0.742
C=CCOC[N+](=O)[O-] + Br -> O=[N+]([O-])COCCCBr                      -0.800                 -0.321
C=CCOC[N+](=O)[O-] + Cl -> O=[N+]([O-])COCCCCl                      -0.685                 -0.212
C=CCOC[N+](=O)[O-] + 3 [H][H] -> C=CCOCN + 2 O                      -4.665                 -4.527
C=CCOCc1ccc(F)cc1 + O -> OCCCOCc1ccc(F)cc1                          -0.471                 0.031
C=CCOCc1ccc(F)cc1 + [H][H] -> CCCOCc1ccc(F)cc1                      -1.355                 -0.985
C=CCOCc1ccc(F)cc1 + O -> CC(O)COCc1ccc(F)cc1                        -0.638                 -0.145
C=CCOCc1ccc(F)cc1 + ClCl -> C=CCOCc1ccc(F)cc1Cl + Cl                -1.250                 -1.231
C=CCOCc1ccc(F)cc1 + Br -> CC(Br)COCc1ccc(F)cc1                      -0.874                 -0.392
C=CCOCc1ccc(F)cc1 + Cl -> CC(Cl)COCc1ccc(F)cc1                      -0.790                 -0.317
C=CCOCc1ccc(F)cc1 + Br -> Fc1ccc(COCCCBr)cc1                        -0.805                 -0.318
C=CCOCc1ccc(F)cc1 + ClCl -> C=CCOCc1ccc(F)c(Cl)c1 + Cl              -1.144                 -1.115
C=CCOCc1ccccc1 + Cl -> ClCCCOCc1ccccc1                              -0.734                 -0.253
C=CCOCc1ccccc1 + Br -> CC(Br)COCc1ccccc1                            -0.892                 -0.413
C=CCOCc1ccccc1 + C=CC=C -> C1=CCC(COCc2ccccc2)CC1                   -1.783                 -1.125
C=CCOCc1ccccc1 + Br -> BrCCCOCc1ccccc1                              -0.820                 -0.338
C=CCOCc1ccccc1 + C -> C=CCOC + Cc1ccccc1                            0.200                  0.064
C=CCOCc1ccccc1 + BrBr -> BrCC(Br)COCc1ccccc1                        -1.303                 -0.774
C=CCOCc1ccccc1 + O[N+](=O)[O-] -> C=CCOCc1ccc([N+](=O)[O-])cc1 + O  -1.342                 -1.279
C=CCOCc1ccccc1 + ClCl -> C=CC(Cl)OCc1ccccc1 + Cl                    -1.489                 -1.460
CC#CCOCC(C)=O + ClCl -> CC#CCOC(Cl)C(C)=O + Cl                      -1.399                 -1.379
CC#CCOCC(C)=O + CO -> CC#CCOCC(C)(O)OC                              -0.440                 0.145
CC#CCOCC(C)=O + [H][H] -> CC#CCOCC(C)O                              -0.735                 -0.342
CC#CCOCC(C)=O + ClCl -> CC#CCOCC(=O)CCl + Cl                        -1.090                 -1.037
CC#CCOCC(C)=O + [H][H] -> CC=CCOCC(C)=O                             -1.728                 -1.329
CC#CCOCC(C)=O + C -> C#CCOCC(C)=O + CC                              0.325                  0.317
CC#CCOCC(C)=O + NO -> CC#CCOCC(C)=NO + O                            -0.484                 -0.416
CC#CCOCC(C)=O + C#N -> CC#CCOCC(C)(O)C#N                            -0.568                 -0.059
CC#CCOCF + ClCl -> CC#CCOC(F)Cl + Cl                                -1.323                 -1.293
CC#CCOCF + C -> C#CC + CCOCF                                        0.127                  0.110
CC#CCOCF + [H][H] -> CC=CCOCF                                       -1.756                 -1.337
CC#CCOCF + C -> CC#CC + COCF                                        0.098                  0.049
CC#CCOCF + ClCl -> FCOCC#CCCl + Cl                                  -1.026                 -0.986